# Conformers, computed (gas phase, atoms numbered as in the SMILES, hydrogens last, ±0.4 kJ/mol)

## CC[C@H]1CC[C@@H]2C[C@]3(OC)[C@H](C[Si](C)(C)C)OCC[C@@]23C1

conformer,shape,relative energy (kJ/mol)
1,C1-C2-C3-C4 167°; C7-C8-O9-C10 -68°; C8-C11-C12-Si13 -170°; C11-C12-Si13-C14 80°,0.0
2,C1-C2-C3-C4 60°; C7-C8-O9-C10 -68°; C8-C11-C12-Si13 -171°; C11-C12-Si13-C14 81°,0.3
3,C1-C2-C3-C4 61°; C7-C8-O9-C10 -68°; C8-C11-C12-Si13 -169°; C11-C12-Si13-C14 79°,0.3
4,C1-C2-C3-C4 168°; C7-C8-O9-C10 -69°; C8-C11-C12-Si13 85°; C11-C12-Si13-C14 57°,5.5

## CC[C@H]1CC[C@@H]2C[C@]3(OC)[C@@H](C[Si](C)(C)C)OCC[C@]23C1

conformer,shape,relative energy (kJ/mol)
1,C1-C2-C3-C4 62°; C7-C8-O9-C10 164°; C8-C11-C12-Si13 175°; C11-C12-Si13-C14 157°,0.0
2,C1-C2-C3-C4 62°; C7-C8-O9-C10 -42°; C8-C11-C12-Si13 -87°; C11-C12-Si13-C14 99°; C2 on C3 equatorial; C7 on C6 equatorial; C19 on C20 axial; C8 on C20 equatorial; C7 on C8 axial; O9 on C8 equatorial; C12 on C11 axial; C21 on C20 axial; C6 on C20 axial,1.0
3,C1-C2-C3-C4 172°; C7-C8-O9-C10 163°; C8-C11-C12-Si13 -66°; C11-C12-Si13-C14 -42°,1.2
4,C1-C2-C3-C4 61°; C7-C8-O9-C10 163°; C8-C11-C12-Si13 -67°; C11-C12-Si13-C14 -158°,1.7

## C/C=N/C(=O)CSC

conformer,shape,relative energy (kJ/mol)
1,C2-N3-C4-O5 -73°; N3-C4-C6-S7 -86°; C4-C6-S7-C8 -69°,0.0
2,C2-N3-C4-O5 47°; N3-C4-C6-S7 169°; C4-C6-S7-C8 69°,7.7
3,C2-N3-C4-O5 52°; N3-C4-C6-S7 143°; C4-C6-S7-C8 74°,9.0
4,C2-N3-C4-O5 -48°; N3-C4-C6-S7 177°; C4-C6-S7-C8 66°,9.1

## C/C=N\C(=O)CSC

conformer,shape,relative energy (kJ/mol)
1,C2-N3-C4-O5 -72°; N3-C4-C6-S7 -88°; C4-C6-S7-C8 -70°,0.0
2,C2-N3-C4-O5 -72°; N3-C4-C6-S7 -58°; C4-C6-S7-C8 92°,6.2
3,C2-N3-C4-O5 69°; N3-C4-C6-S7 -86°; C4-C6-S7-C8 -69°,9.2
4,C2-N3-C4-O5 -77°; N3-C4-C6-S7 -69°; C4-C6-S7-C8 -180°,11.7

## C#C[C@H]1N[C@H]1CCl

conformer,shape,relative energy (kJ/mol)
1,N4-C5-C6-Cl7 159°,0.0
2,N4-C5-C6-Cl7 162°,0.5
3,N4-C5-C6-Cl7 -75°,0.7
4,N4-C5-C6-Cl7 -86°,1.1
5,N4-C5-C6-Cl7 -1°,9.6

## C#C[C@H]1N[C@@H]1CCl

conformer,shape,relative energy (kJ/mol)
1,N4-C5-C6-Cl7 -155°,0.0
2,N4-C5-C6-Cl7 86°,1.0
3,N4-C5-C6-Cl7 -45°,7.3
4,N4-C5-C6-Cl7 75°,9.6
5,N4-C5-C6-Cl7 -157°,10.5